Heats of reaction, calculated (gas phase, 298.15 K, ±0.03 eV)

| reaction | ΔH (eV) | ΔG (eV) | log10 K |
| --- | --- | --- | --- |
| N#CC(N)(CCl)CCl + methane, C → CC(N)(C#N)CCl + chloromethane, CCl | 0.056 | -0.005 | 0.1 |
| N#CC(N)(CCl)CCl + water, O → N#CC(N)(CO)CCl + hydrogen chloride, Cl | 0.099 | 0.130 | -2.2 |
| N#CC(N)(CCl)CCl + chlorine, ClCl → N#CC(N)(CCl)C(Cl)Cl + hydrogen chloride, Cl | -1.083 | -1.050 | 17.7 |
| N#CC(N)(CCl)CCl + water, O → NC(=O)C(N)(CCl)CCl | -1.073 | -0.565 | 9.6 |
| N#CC(N)(CCl)CCl + methane, C → chloroethane, CCCl + N#CC(N)CCl | 0.150 | 0.041 | -0.7 |
| N#CC(N)(CCl)Oc1ccccc1 + nitric acid, O[N+](=O)[O-] → N#CC(N)(CCl)Oc1ccccc1[N+](=O)[O-] + water, O | -1.105 | -1.029 | 17.4 |
| N#CC(N)(CCl)Oc1ccccc1 + chlorine, ClCl → N#CC(N)(CCl)Oc1ccc(Cl)cc1 + hydrogen chloride, Cl | -1.244 | -1.221 | 20.6 |
| N#CC(N)(CCl)Oc1ccccc1 + water, O → N#CC(N)(CO)Oc1ccccc1 + hydrogen chloride, Cl | 0.104 | 0.131 | -2.2 |
| N#CC(N)(CCl)Oc1ccccc1 + nitric acid, O[N+](=O)[O-] → N#CC(N)(CCl)Oc1ccc([N+](=O)[O-])cc1 + water, O | -1.274 | -1.207 | 20.4 |
| N#CC(N)(CCl)Oc1ccccc1 + chlorine, ClCl → N#CC(N)(Oc1ccccc1)C(Cl)Cl + hydrogen chloride, Cl | -1.011 | -0.980 | 16.6 |
| N#CC(N)(CCl)Oc1ccccc1 + methane, C → CC(N)(C#N)Oc1ccccc1 + chloromethane, CCl | 0.097 | 0.036 | -0.6 |
| N#CC(N)(CCl)Oc1ccccc1 + water, O → NC(=O)C(N)(CCl)Oc1ccccc1 | -1.003 | -0.488 | 8.3 |
| N#CC(N)(CCl)Oc1ccccc1 + methane, C → hydrogen cyanide, C#N + CC(N)(CCl)Oc1ccccc1 | 0.067 | 0.061 | -1.0 |